## Reaction energies, calculated (gas phase, 298.15 K, ±0.03 eV)

| reaction | type | reaction enthalpy (eV) |
| --- | --- | --- |
| O=[N+]([O-])c1cc(C(F)F)[nH]n1 + ClCl -> O=[N+]([O-])c1cc(C(F)(F)Cl)[nH]n1 + Cl | chlorination of a saturated carbon | -1.195 |
| O=[N+]([O-])c1cc(C(F)F)[nH]n1 + C -> Cc1cc([N+](=O)[O-])n[nH]1 + FCF | exchange of groups with methane | 0.051 |
| O=[N+]([O-])c1cc(C(F)F)[nH]n1 + 3 [H][H] -> Nc1cc(C(F)F)[nH]n1 + 2 O | reduction of the nitro group with hydrogen | -5.003 |
| O=[N+]([O-])c1cc(C(F)F)[nH]n1 + O[N+](=O)[O-] -> O=[N+]([O-])c1n[nH]c(C(F)F)c1[N+](=O)[O-] + O | nitration of the aromatic ring with nitric acid | -0.762 |
| NS(=O)(=O)C1CCCC2SCOCC2CC1 + ClCl -> NS(=O)(=O)C1CCCC2SCOCC2(Cl)CC1 + Cl | chlorination of a saturated carbon | -1.224 |
| NS(=O)(=O)C1CCCC2SCOCC2CC1 + OO -> NS(=O)(=O)C1CCCC2C(CC1)COCS2=O + O | oxidation of the sulfur atom with hydrogen peroxide | -2.183 |
| NS(=O)(=O)C1CCCC2SCOCC2CC1 + ClCl -> NS(=O)(=O)C1CCCC2SC(Cl)OCC2CC1 + Cl | chlorination of a saturated carbon | -1.270 |
| CS(=O)(=O)C1CCC(=O)C(Br)C1 -> CS(=O)(=O)C1C=CC(=O)CC1 + Br | loss of hydrogen bromide | 0.555 |
| CS(=O)(=O)C1CCC(=O)C(Br)C1 + Cl -> CS(=O)(=O)C1CCC(=O)C(Cl)C1 + Br | exchange of bromine for chlorine | 0.106 |
| CS(=O)(=O)C1CCC(=O)C(Br)C1 + CN -> CN=C1CCC(S(C)(=O)=O)CC1Br + O | imine formation with methylamine | -0.138 |
| CS(=O)(=O)C1CCC(=O)C(Br)C1 + O -> CS(=O)(=O)C1CCC(O)(O)C(Br)C1 | hydration of the carbonyl group | -0.350 |
| CS(=O)(=O)CC(=O)NC[N+](=O)[O-] + O -> CS(=O)(=O)CC(=O)O + NC[N+](=O)[O-] | hydrolysis of the C(=O)-N bond | 0.389 |
| CS(=O)(=O)CC(=O)NC[N+](=O)[O-] + 3 [H][H] -> CS(=O)(=O)CC(=O)NCN + 2 O | reduction of the nitro group with hydrogen | -4.566 |
| CS(=O)(=O)CC(=O)NC[N+](=O)[O-] + C -> CC(=O)NC[N+](=O)[O-] + CS(C)(=O)=O | exchange of groups with methane | 0.169 |
| CS(=O)(=O)CC(=O)NC[N+](=O)[O-] + ClCl -> CS(=O)(=O)CC(=O)NC(Cl)[N+](=O)[O-] + Cl | chlorination of a saturated carbon | -0.978 |
| O=CCCC(=O)C(F)(F)F + ClCl -> O=CC(Cl)CC(=O)C(F)(F)F + Cl | chlorination of a saturated carbon | -1.128 |
| O=CCCC(=O)C(F)(F)F + NO -> O=CCCC(=NO)C(F)(F)F + O | oxime formation | -0.540 |
| O=CCCC(=O)C(F)(F)F + CN -> CN=C(CCC=O)C(F)(F)F + O | imine formation with methylamine | -0.118 |
| O=CCCC(=O)C(F)(F)F + ClCl -> O=CCC(Cl)C(=O)C(F)(F)F + Cl | chlorination of a saturated carbon | -1.027 |
| CC(=O)OCOC(=O)CC=[N+]=[N-] + O -> CC(=O)OCOC(=O)CCO + N#N | exchange of diazo nitrogen for water | -2.648 |
| CC(=O)OCOC(=O)CC=[N+]=[N-] + C -> CC(=O)OCOC=O + CCC=[N+]=[N-] | exchange of groups with methane | 0.377 |
| CC(=O)OCOC(=O)CC=[N+]=[N-] + ClCl -> CC(=O)OC(Cl)OC(=O)CC=[N+]=[N-] + Cl | chlorination of a saturated carbon | -1.203 |
| CC(=O)OCOC(=O)CC=[N+]=[N-] + ClCl -> [N-]=[N+]=CCC(=O)OCOC(=O)CCl + Cl | chlorination of a saturated carbon | -0.949 |
| N#CCCC(=O)SCCF + C -> CCF + CSC(=O)CCC#N | exchange of groups with methane | 0.081 |
| N#CCCC(=O)SCCF + ClCl -> N#CCCC(=O)SCC(F)Cl + Cl | chlorination of a saturated carbon | -1.311 |
| N#CCCC(=O)SCCF + OO -> N#CCCC(=O)S(=O)CCF + O | oxidation of the sulfur atom with hydrogen peroxide | -1.788 |
| N#CCCC(=O)SCCF + O -> NC(=O)CCC(=O)SCCF | addition of water to the C≡N bond | -0.825 |
| CC(C)(C)c1cc(O)cc(C(=O)O)c1 + O[N+](=O)[O-] -> CC(C)(C)c1cc(O)c([N+](=O)[O-])c(C(=O)O)c1 + O | nitration of the aromatic ring with nitric acid | -1.110 |
| CC(C)(C)c1cc(O)cc(C(=O)O)c1 -> CC(C)(C)c1cccc(O)c1 + O=C=O | loss of carbon dioxide | -0.145 |
| CC(C)(C)c1cc(O)cc(C(=O)O)c1 + ClCl -> CC(C)(C)c1cc(O)cc(C(=O)O)c1Cl + Cl | chlorination of the aromatic ring | -0.792 |
| CC(C)(C)c1cc(O)cc(C(=O)O)c1 + C -> Cc1cc(O)cc(C(C)(C)C)c1 + O=CO | exchange of groups with methane | 0.457 |
| CC(=O)OC(C[N+](=O)[O-])S(C)(=O)=O + C -> CC + CS(=O)(=O)C(C[N+](=O)[O-])OC=O | exchange of groups with methane | 0.500 |
| CC(=O)OC(C[N+](=O)[O-])S(C)(=O)=O + ClCl -> CC(=O)OC(C[N+](=O)[O-])S(=O)(=O)CCl + Cl | chlorination of a saturated carbon | -0.969 |
| CC(=O)OC(C[N+](=O)[O-])S(C)(=O)=O + ClCl -> CC(=O)OC(C(Cl)[N+](=O)[O-])S(C)(=O)=O + Cl | chlorination of a saturated carbon | -0.953 |
| CC(=O)OC(C[N+](=O)[O-])S(C)(=O)=O + 3 [H][H] -> CC(=O)OC(CN)S(C)(=O)=O + 2 O | reduction of the nitro group with hydrogen | -4.595 |
| OCc1cccc(S)n1 -> O=Cc1cccc(S)n1 + [H][H] | loss of hydrogen from the alcohol | 0.754 |
| OCc1cccc(S)n1 + O[N+](=O)[O-] -> O=[N+]([O-])c1ccc(S)nc1CO + O | nitration of the aromatic ring with nitric acid | -1.156 |
| OCc1cccc(S)n1 + ClCl -> OCc1cc(Cl)cc(S)n1 + Cl | chlorination of the aromatic ring | -1.251 |
| CCc1cccc(-c2ccc([N+](=O)[O-])cc2)c1 + C -> CC + Cc1cccc(-c2ccc([N+](=O)[O-])cc2)c1 | exchange of groups with methane | 0.117 |
| CCc1cccc(-c2ccc([N+](=O)[O-])cc2)c1 + ClCl -> CCc1cccc(-c2ccc([N+](=O)[O-])cc2)c1Cl + Cl | chlorination of the aromatic ring | -1.199 |
| CCc1cccc(-c2ccc([N+](=O)[O-])cc2)c1 + ClCl -> CC(Cl)c1cccc(-c2ccc([N+](=O)[O-])cc2)c1 + Cl | chlorination of a saturated carbon | -1.299 |
| CCc1cccc(-c2ccc([N+](=O)[O-])cc2)c1 + ClCl -> CCc1cc(Cl)cc(-c2ccc([N+](=O)[O-])cc2)c1 + Cl | chlorination of the aromatic ring | -1.268 |